**Computed tautomers (gas phase, 298.15 K, ±1 to 2 kJ/mol)**

{"tautomer_a": "CCCN=O", "tautomer_b": "CCC=NO", "delta_h_a_to_b_kj_per_mol": -64.5, "delta_g_a_to_b_kj_per_mol": -63.1, "b_at_equilibrium": ">99"}
{"tautomer_a": "CCc1nc(N(C)C)co1", "tautomer_b": "CC=C1NC(N(C)C)=CO1", "delta_h_a_to_b_kj_per_mol": 109.9, "delta_g_a_to_b_kj_per_mol": 108.9, "b_at_equilibrium": "<1"}
{"tautomer_a": "C[Si](C)(C)CC(=O)CC(O)CO", "tautomer_b": "C[Si](C)(C)CC(O)=CC(O)CO", "delta_h_a_to_b_kj_per_mol": 49.8, "delta_g_a_to_b_kj_per_mol": 49.8, "b_at_equilibrium": "<1"}
{"tautomer_a": "C[Si](C)(C)CC(=O)CC(O)CO", "tautomer_b": "C[Si](C)(C)C=C(O)CC(O)CO", "delta_h_a_to_b_kj_per_mol": 49.4, "delta_g_a_to_b_kj_per_mol": 51.6, "b_at_equilibrium": "<1"}
{"tautomer_a": "CC(=O)CCC(N)C#N", "tautomer_b": "CC(O)=CCC(N)C#N", "delta_h_a_to_b_kj_per_mol": 34.8, "delta_g_a_to_b_kj_per_mol": 37.6, "b_at_equilibrium": "<1"}
{"tautomer_a": "CC(=O)CCC(N)C#N", "tautomer_b": "C=C(O)CCC(N)C#N", "delta_h_a_to_b_kj_per_mol": 54.5, "delta_g_a_to_b_kj_per_mol": 53.7, "b_at_equilibrium": "<1"}